Deprotonation enthalpies of CN(C)c1oc(C(F)(F)F)cc1O (computed, gas phase, 298.15 K, ±2 kJ/mol)

{"ion_formed": "CN(C)c1oc(C(F)(F)F)cc1[O-]", "atom": "O", "deprotonation_enthalpy_kj_per_mol": 1454}